## Reaction energies (computed, gas phase, 298.15 K, from a machine-learned potential, ±0.6 kcal/mol)

reaction: heat of reaction (kcal/mol); Gibbs energy of reaction (kcal/mol); log10 K
- CC(=O)CC(O)CC#N + NO = CC(CC(O)CC#N)=NO + O: -10.4; -8.8; 6.4
- CC(=O)CC(O)CC#N + ClCl = CC(=O)CC(O)C(Cl)C#N + Cl: -23.0; -22.4; 16.4
- CC(=O)CC(O)CC#N = CC(=O)CC=CC#N + O: 12.9; 1.2; -0.9
- CC(=O)CC(O)CC#N = CC(=O)CC(=O)CC#N + [H][H]: 19.5; 10.5; -7.7
- CC(=O)CC(O)CC#N + [H][H] = CC(O)CC(O)CC#N: -12.5; -3.0; 2.2
- CC(=O)CC(O)CC#N + O = CC(=O)CC(O)CC(N)=O: -18.7; -7.1; 5.2
- CC(=O)CC(O)CC#N + O = CC(O)(O)CC(O)CC#N: -5.2; 7.1; -5.2
- CC(=O)CC(O)CC#N + CN = CN=C(C)CC(O)CC#N + O: -1.0; 0.3; -0.2
- C1COCC2CCC2C1 + ClCl = ClC1CC2CCCOCC12 + Cl: -31.5; -30.9; 22.6
- C1COCC2CCC2C1 + ClCl = ClC1COCC2CCC2C1 + Cl: -30.4; -29.7; 21.8
- C1COCC2CCC2C1 + [H][H] = CCC1CCCOCC1: -31.3; -24.0; 17.6
- C1COCC2CCC2C1 + [H][H] = CC1CCCOCC1C: -32.6; -25.3; 18.5